Bonds broken and formed, computed (gas phase, 298.15 K, bond dissociation enthalpies in kJ/mol, machine-learned potential, ±2 kJ/mol)

COCCC(C)SC + CCl -> CCCOC + CSC(C)Cl
Broken: C-C in COCCC(C)SC 347.9, C-Cl in CCl 349.7
Formed: C-C in CCCOC 378.0, C-Cl in CSC(C)Cl 326.6
ΔH = 697.6 - 704.6 = -7.0 kJ/mol

COCCC(C)[N+](=O)[O-] + F -> COCCC(F)[N+](=O)[O-] + C
Broken: C-C in COCCC(C)[N+](=O)[O-] 370.1, F-H in F 570.3
Formed: C-F in COCCC(F)[N+](=O)[O-] 454.8, C-H in C 438.0
ΔH = 940.4 - 892.8 = 47.6 kJ/mol